## Computed enthalpies of isomers of C8H15N (gas phase, 298.15 K, from a machine-learned potential, ±0.8 kJ/mol)

| isomer | relative enthalpy (kJ/mol) |
| --- | --- |
| C=C[C@@H]1CCCC[C@@H]1N | 6.3 |
| C=C[C@@H]1CCCC[C@H]1N | 0.0 |